**Proton affinities (calculated, gas phase, 298.15 K, machine-learned potential, ±3 kJ/mol)**

O=C(CCOC1CCC2CCCCC2CCO1)c1ccccc1:

ion formed,atom,proton affinity (kJ/mol)
O=C(CCOC1CCC2CCCCC2CC[OH+]1)c1ccccc1,O,922
[OH+]=C(CCOC1CCC2CCCCC2CCO1)c1ccccc1,O,906
O=C(CC[OH+]C1CCC2CCCCC2CCO1)c1ccccc1,O,897

O=C(CCc1ccccc1)N1CCCSC1CCCc1cocn1:

ion formed,atom,proton affinity (kJ/mol)
O=C(CCc1ccccc1)N1CCCSC1CCCc1coc[nH+]1,N,990
[OH+]=C(CCc1ccccc1)N1CCCSC1CCCc1cocn1,O,957
O=C(CCc1ccccc1)N1CCC[SH+]C1CCCc1cocn1,S,882

O=C(CCl)Nc1cnoc1:

ion formed,atom,proton affinity (kJ/mol)
O=C(CCl)Nc1c[nH+]oc1,N,853
[OH+]=C(CCl)Nc1cnoc1,O,820

O=C(CCl)n1ncnn1:

ion formed,atom,proton affinity (kJ/mol)
O=C(CCl)n1nc[nH+]n1,N,826
O=C(CCl)n1ncn[nH+]1,N,785
O=C(CCl)n1nnc[nH+]1,N,784
[OH+]=C(CCl)n1ncnn1,O,763

O=C(CF)C1CC(F)Cc2ccccc21:

ion formed,atom,proton affinity (kJ/mol)
[OH+]=C(CF)C1CC(F)Cc2ccccc21,O,855

O=C(CF)Nc1ccc(C(=O)O)c2c1CCC(O)C2:

ion formed,atom,proton affinity (kJ/mol)
O=C(CF)Nc1ccc(C(O)=[OH+])c2c1CCC(O)C2,O,865
O=C(O)c1ccc(NC(=[OH+])CF)c2c1CC(O)CC2,O,859

O=C(CF)Nc1nnsn1:

ion formed,atom,proton affinity (kJ/mol)
O=C(CF)Nc1nsn[nH+]1,N,869
[OH+]=C(CF)Nc1nnsn1,O,855
O=C(CF)Nc1nns[nH+]1,N,837
O=C(CF)Nc1n[nH+]sn1,N,797